Distorted molecules: computed positions (Å) and forces (eV/Å, ±0.009); atoms in the order of the SMILES, hydrogens last

# O=C(COC(F)(F)F)OO[N+](=O)[O-]

Energy above the relaxed shape: 0.325 eV

atom x y z Fx Fy Fz
O1 0.478 -1.314 -0.409 -0.921 0.585 0.932
C2 -0.123 -0.451 0.180 1.825 -0.748 -1.993
C3 0.311 0.986 0.220 -1.462 0.681 2.324
O4 1.332 1.314 -0.608 0.776 0.920 -3.133
C5 0.929 1.780 -1.886 -1.412 -0.586 2.519
F6 0.033 0.937 -2.422 0.555 0.318 -0.020
F7 1.976 1.893 -2.599 0.959 0.049 -0.912
F8 0.301 2.976 -1.800 0.492 -0.650 0.086
O9 -1.277 -0.595 0.873 -0.378 0.066 0.361
O10 -1.677 -1.937 0.855 -0.370 -0.161 -0.099
N11 -0.916 -2.650 1.881 -1.037 -2.878 -0.151
O12 -1.277 -3.812 1.935 0.235 1.643 -0.302
O13 -0.100 -2.064 2.474 0.978 1.046 0.668
H14 -0.556 1.644 0.103 -0.011 -0.105 -0.060
H15 0.684 1.182 1.239 -0.229 -0.180 -0.220

# N#CC[C@@H](O)[C@H](O)C[C@@H]1CO1

Energy above the relaxed shape: 2.471 eV

atom x y z Fx Fy Fz
N1 -1.066 3.081 -1.911 0.071 0.010 -0.058
C2 -0.317 2.225 -2.117 -0.073 -0.443 0.313
C3 0.590 1.101 -2.335 2.258 1.489 -0.042
C4 0.395 -0.102 -1.530 -11.823 -1.937 -4.272
O5 0.920 -1.254 -1.994 2.815 -0.098 0.936
C6 0.074 0.006 -0.120 1.334 0.427 1.261
O7 1.439 0.145 0.253 1.001 0.125 2.013
C8 -0.584 -1.178 0.570 -0.047 -0.102 -0.394
C9 -0.631 -1.089 2.072 0.061 0.068 -0.054
C10 -0.662 0.169 2.814 0.012 0.026 -0.017
O11 0.551 -0.600 2.734 0.010 0.006 0.024
H12 1.577 1.359 -1.953 0.552 1.136 -0.603
H13 0.672 0.906 -3.403 -0.063 -0.263 0.170
H14 -0.912 -0.405 -1.986 2.454 1.005 1.137
H15 1.703 -1.179 -1.436 1.140 -1.467 -0.277
H16 -0.478 0.924 0.108 -0.015 -0.035 -0.241
H17 1.491 -0.022 1.204 0.312 0.066 0.124
H18 -1.610 -1.274 0.206 0.034 0.010 -0.034
H19 -0.056 -2.088 0.284 -0.007 -0.023 0.014
H20 -1.053 -1.957 2.566 -0.010 0.001 -0.033
H21 -0.634 1.112 2.283 -0.002 -0.001 0.014
H22 -1.108 0.195 3.798 -0.012 0.000 0.019

# Nc1ccc(C=S)cc1

Energy above the relaxed shape: 1.299 eV

atom x y z Fx Fy Fz
N1 -2.564 0.270 -1.223 6.673 0.921 -4.454
C2 -1.276 0.146 -0.636 -2.692 -1.885 3.311
C3 -0.096 0.380 -1.262 -2.894 2.762 -4.855
C4 1.083 0.354 -0.711 4.569 -1.811 4.526
C5 1.210 -0.172 0.643 -0.012 0.957 -1.444
C6 2.523 -0.349 1.337 -3.656 -0.659 0.468
S7 3.930 -0.005 0.731 2.204 0.490 -0.707
C8 -0.019 -0.504 1.270 5.188 -1.685 2.803
C9 -1.186 -0.417 0.718 -4.062 1.771 -4.549
H10 -2.512 0.943 -2.015 -0.488 -0.968 0.937
H11 -3.343 0.313 -0.741 -4.121 0.261 3.245
H12 -0.159 0.885 -2.265 -0.019 -0.817 0.710
H13 2.027 0.585 -1.193 -0.312 0.207 -0.273
H14 2.394 -0.803 2.340 0.230 0.290 -0.423
H15 0.135 -1.044 2.213 -0.457 0.483 -0.012
H16 -2.136 -0.684 1.125 -0.152 -0.320 0.714